## Deprotonation enthalpies (computed, gas phase, 298.15 K, ±2 kJ/mol)

### CCC1COC(C#N)C1

ion formed: atom | deprotonation enthalpy (kJ/mol)
- CCC1CO[C-](C#N)C1: C | 1570.1

### CCC1COC(O)C1

- CCC1COC([O-])C1: O | 1534.6

### CN(C)C1CC(N)CO1

- CN(C)C1CC([NH-])CO1: N | 1624.8

### CN(C)C1CC(O)CO1

- CN(C)C1CC([O-])CO1: O | 1554.8